# Calculated geometry (isolated molecules, Å, at the energy minimum)

21
C10H8BrNO
C 1.164 -0.624 -2.353
H -0.296 -0.960 1.905
C 1.696 -0.536 -1.066
O -1.692 -0.780 3.416
Br 0.886 0.245 3.722
H -1.867 1.580 2.625
H -1.606 2.227 0.362
C -0.275 0.661 -0.330
H -1.363 -1.590 3.814
H -0.480 -0.116 -3.638
C -0.710 -0.245 2.610
H 1.416 0.202 0.921
H 2.669 -0.958 -0.859
N 2.494 -1.824 -4.227
C -1.073 1.346 0.699
C -0.781 0.591 -1.633
C -0.079 -0.053 -2.638
C 1.901 -1.288 -3.389
C 0.980 0.105 -0.064
H -1.742 1.036 -1.853
C -1.242 0.982 1.976

Structure: N#Cc1ccc(/C=C\[C@H](O)Br)cc1

32
C11H20O
H -0.827 1.313 -2.970
C 0.505 2.371 -2.064
C 1.729 -1.722 1.328
H 1.256 -0.314 -0.808
H 0.509 2.434 0.071
H -0.286 -1.072 3.104
C -0.625 0.721 -0.590
H -0.938 -2.007 1.763
H -1.360 -0.298 1.937
C -0.481 -1.637 -0.878
H 0.828 3.407 -2.147
H 1.385 -2.670 0.915
H -2.692 0.942 -1.106
C 0.304 -0.444 -0.283
H -0.311 -2.571 -0.346
H 0.488 1.425 1.919
O -0.364 2.137 -3.154
H 2.637 -1.431 0.797
C 0.664 -0.630 1.218
H 1.394 1.735 -2.136
H -1.051 2.808 -0.664
C -1.961 -1.212 -0.879
H -2.496 -1.567 0.005
C -0.557 -1.027 2.048
H -0.160 -1.789 -1.908
C -1.858 0.287 -0.887
H -2.496 -1.594 -1.748
C 1.248 0.652 1.811
H 1.653 0.447 2.803
C -0.184 2.148 -0.718
H 2.058 1.044 1.193
H 1.989 -1.889 2.374

Structure: CC(C)(C)[C@H]1CCC=C1CCO